# Conformers, computed (isolated molecules, atoms numbered as in the SMILES, hydrogens last, ±0.1 kcal/mol)

## O/N=C\[C@@H]1Cc2c(C(F)F)cncc21

conformer: shape | ΔE (kcal/mol)
- 1: H15-O1-N2-C3 178°; N2-C3-C4-C5 174°; C6-C7-C8-F9 151° | 0.00
- 2: H15-O1-N2-C3 -179°; N2-C3-C4-C5 -74°; C6-C7-C8-F9 -36° | 0.12
- 3: H15-O1-N2-C3 178°; N2-C3-C4-C5 54°; C6-C7-C8-F9 38° | 1.47

## O/N=C/[C@@H]1Cc2c(/N=N/c3ncn[nH]3)cccc21

- 1: H19-O1-N2-C3 -180°; N2-C3-C4-C5 -12°; C6-C7-N8-N9 3°; N8-N9-C10-N11 -179° | 0.00
- 2: H19-O1-N2-C3 -180°; N2-C3-C4-C5 -11°; C6-C7-N8-N9 179°; N8-N9-C10-N11 180° | 0.93
- 3: H19-O1-N2-C3 -180°; N2-C3-C4-C5 -130°; C6-C7-N8-N9 -1°; N8-N9-C10-N11 -1° | 1.26